Effects of one substituent, calculated (gas phase, 298.15 K, machine-learned potential, ±0.02 eV)

Bond dissociation enthalpy:

substituent  molecule                           product                                    bond dissociation enthalpy (eV)
vinyl        C=Cc1cc2cccc(C=O)c2[nH]1           C=Cc1cc2cc[c]c(C=O)c2[nH]1 + [H]           4.931
formyl       O=Cc1cc2cccc(C=O)c2[nH]1           O=Cc1cc2cc[c]c(C=O)c2[nH]1 + [H]           4.932
amino        Nc1cc2cccc(C=O)c2[nH]1             Nc1cc2cc[c]c(C=O)c2[nH]1 + [H]             4.937
nitro        O=Cc1cccc2cc([N+](=O)[O-])[nH]c12  O=Cc1[c]ccc2cc([N+](=O)[O-])[nH]c12 + [H]  4.939
fluoro       O=Cc1cccc2cc(F)[nH]c12             O=Cc1[c]ccc2cc(F)[nH]c12 + [H]             4.940

substituent    molecule                    product                           bond dissociation enthalpy (eV)
4-aminophenyl  N#CC(Cc1ccccc1)c1ccc(N)cc1  [C]#N + Nc1ccc([CH]Cc2ccccc2)cc1  4.705
phenyl         N#CC(Cc1ccccc1)c1ccccc1     [C]#N + [CH](Cc1ccccc1)c1ccccc1   4.724
hydroxy        N#CC(O)Cc1ccccc1            [C]#N + O[CH]Cc1ccccc1            4.947
isopropyl      CC(C)C(C#N)Cc1ccccc1        CC(C)[CH]Cc1ccccc1 + [C]#N        5.254
H              N#CCCc1ccccc1               [C]#N + [CH2]Cc1ccccc1            5.263

Deprotonation enthalpy:

substituent      molecule                     product                         deprotonation enthalpy (eV)
chloro           CS(=O)(=O)CNC(=O)NCCl        CS(=O)(=O)C[N-]C(=O)NCCl        14.465
trifluoromethyl  CS(=O)(=O)CNC(=O)NCC(F)(F)F  CS(=O)(=O)C[N-]C(=O)NCC(F)(F)F  14.571
mercapto         CS(=O)(=O)CNC(=O)NCS         CS(=O)(=O)C[N-]C(=O)NCS         14.605
acetamido        CC(=O)NCNC(=O)NCS(C)(=O)=O   CC(=O)NCNC(=O)[N-]CS(C)(=O)=O   14.652
acetyl           CC(=O)CNC(=O)NCS(C)(=O)=O    CC(=O)CNC(=O)[N-]CS(C)(=O)=O    14.687